Conformers of CCOc1occ2c(C#N)cc(N(O)C(F)F)cc12, computed (isolated molecules, atoms numbered as in the SMILES, hydrogens last, ±0.1 kcal/mol):

| conformer | shape | energy above the lowest (kcal/mol) |
| --- | --- | --- |
| 1 | C1-C2-O3-C4 -177°; C2-O3-C4-O5 1°; C11-C12-N13-O14 -37°; C12-N13-O14-H27 -107°; C12-N13-C15-F16 -52° | 0.00 |
| 2 | C1-C2-O3-C4 177°; C2-O3-C4-O5 8°; C11-C12-N13-O14 -167°; C12-N13-O14-H27 128°; C12-N13-C15-F16 -172° | 0.19 |
| 3 | C1-C2-O3-C4 178°; C2-O3-C4-O5 2°; C11-C12-N13-O14 -160°; C12-N13-O14-H27 109°; C12-N13-C15-F16 -64° | 0.43 |
| 4 | C1-C2-O3-C4 -64°; C2-O3-C4-O5 -40°; C11-C12-N13-O14 -163°; C12-N13-O14-H27 133°; C12-N13-C15-F16 -57° | 0.50 |
| 5 | C1-C2-O3-C4 177°; C2-O3-C4-O5 -176°; C11-C12-N13-O14 -155°; C12-N13-O14-H27 109°; C12-N13-C15-F16 -63° | 0.87 |